# Enthalpies of homolysis of COc1cnc(C#N)cn1 (calculated, isolated molecules, 298.15 K, ±0.5 kcal/mol)

bond,radicals formed,enthalpy of homolysis (kcal/mol)
C-O,[CH3] + N#Cc1cnc([O])cn1,75.4
C-H,[CH2]Oc1cnc(C#N)cn1 + [H],99.3
C-O,C[O] + N#Cc1cn[c]cn1,106.5
C-H,COc1[c]nc(C#N)cn1 + [H],108.4
C-H,COc1cnc(C#N)[c]n1 + [H],109.3
C-C,COc1cn[c]cn1 + [C]#N,128.2